# Computed reaction thermochemistry (isolated molecules, 298.15 K, ±0.4 to 1 kcal/mol)

reaction,heat of reaction (kcal/mol),Gibbs energy of reaction (kcal/mol),log10 K
CC(=O)NC(O)=CC(=O)CS + C -> C=C(O)NC(C)=O + CC(=O)CS,17.9,14.1,-10.4
CC(=O)NC(O)=CC(=O)CS + CN -> CN=C(C=C(O)NC(C)=O)CS + O,1.0,1.8,-1.3
CC(C)CCCCCC(C)(C)C + C -> CC(C)(C)C + CCCCCC(C)C,1.5,0.4,-0.3
CC(C)CCCCCC(C)(C)C + ClCl -> CC(C)(C)CCCCCC(C)(C)Cl + Cl,-33.4,-31.8,23.3
C=CSC(C=C)OC + C -> C=C + C=CSC(C)OC,3.9,3.2,-2.3
C=CSC(C=C)OC + C=CC=C -> C=CC(OC)SC1CC=CCC1,-37.5,-22.8,16.7
c1ccc(CC2CCO2)cc1 + ClCl -> Clc1cccc(CC2CCO2)c1 + Cl,-29.7,-29.2,21.4
c1ccc(CC2CCO2)cc1 + ClCl -> ClC(c1ccccc1)C1CCO1 + Cl,-29.4,-28.5,20.9
CC1=CC1C=O + BrBr -> CC1(Br)C(Br)C1C=O,-42.4,-30.1,22.0
CC1=CC1C=O + [H][H] -> CC1CC1C=O,-49.9,-40.4,29.6
N#Cc1cccc(C=CCS)c1 + O -> N#Cc1cccc(C(O)CCS)c1,-8.1,3.6,-2.6
N#Cc1cccc(C=CCS)c1 + O -> N#Cc1cccc(CC(O)CS)c1,-10.1,1.7,-1.2
Oc1cc2cccc(Cc3ccccc3)c2[nH]1 + O[N+](=O)[O-] -> O=[N+]([O-])c1cccc(Cc2cccc3cc(O)[nH]c23)c1 + O,-30.4,-28.7,21.0
Oc1cc2cccc(Cc3ccccc3)c2[nH]1 + ClCl -> Oc1cc2cccc(C(Cl)c3ccccc3)c2[nH]1 + Cl,-28.4,-27.6,20.2
CN(C)N1CCC(Cc2ccccc2)CC1 + ClCl -> CN(C)N1CCC(Cc2ccccc2)C(Cl)C1 + Cl,-31.9,-31.3,22.9
CN(C)N1CCC(Cc2ccccc2)CC1 + ClCl -> CN(CCl)N1CCC(Cc2ccccc2)CC1 + Cl,-34.3,-33.7,24.7